Relaxed molecules: calculated positions (Å); atoms in the order of the SMILES, hydrogens last

{"atoms": ["C", "N", "C", "C", "C", "N", "C", "O", "O", "C", "H", "H", "H", "H", "H", "H", "H", "H"],
 "positions": [[2.117, -1.268, 0.694], [0.801, -0.675, 0.835], [0.342, 0.058, -0.091], [1.041, 0.432, -1.39], [1.316, -0.745, -2.211], [1.536, -1.692, -2.836], [-1.037, 0.649, 0.064], [-1.532, 1.357, -0.782], [-1.625, 0.317, 1.204], [-2.938, 0.869, 1.369], [2.002, -2.255, 0.247], [2.805, -0.691, 0.073], [2.544, -1.393, 1.684], [0.408, 1.118, -1.947], [1.985, 0.934, -1.173], [-2.896, 1.955, 1.336], [-3.272, 0.524, 2.34], [-3.596, 0.511, 0.583]]}

SMILES: C/N=C(\CC#N)C(=O)OC

---

{"atoms": ["C", "C", "C", "C", "C", "C", "C", "C", "C", "C", "C", "C", "C", "C", "C", "C", "H", "H", "H", "H", "H", "H", "H", "H", "H", "H", "H", "H", "H", "H", "H", "H"],
 "positions": [[2.742, -4.506, -2.915], [2.028, -3.551, -3.095], [1.18, -2.376, -3.279], [1.276, -1.383, -2.099], [0.502, -0.142, -2.422], [-0.512, 0.317, -1.688], [-0.992, -0.33, -0.421], [-0.967, 0.66, 0.73], [-2.139, 1.064, 1.361], [-2.106, 1.972, 2.415], [-0.899, 2.502, 2.864], [-0.863, 3.507, 3.981], [0.275, 2.092, 2.23], [0.244, 1.186, 1.179], [-0.199, -1.561, -0.09], [0.815, -2.019, -0.825], [3.363, -5.353, -2.766], [1.468, -1.868, -4.201], [0.14, -2.688, -3.392], [2.337, -1.125, -2.001], [0.793, 0.394, -3.319], [-1.025, 1.223, -1.99], [-2.04, -0.62, -0.558], [-3.089, 0.659, 1.031], [-3.029, 2.267, 2.896], [-1.691, 3.356, 4.671], [-0.938, 4.522, 3.589], [0.067, 3.437, 4.541], [1.226, 2.485, 2.569], [1.166, 0.875, 0.703], [-0.478, -2.081, 0.819], [1.341, -2.914, -0.513]]}

SMILES: C#CC[C@H]1C=C[C@H](c2ccc(C)cc2)C=C1

---

{"atoms": ["C", "O", "C", "O", "C", "C", "C", "C", "C", "C", "C", "C", "O", "H", "H", "H", "H", "H", "H", "H", "H", "H", "H", "H", "H", "H", "H"],
 "positions": [[-0.022, 2.631, -2.643], [0.344, 1.385, -2.037], [-0.341, 1.089, -0.92], [-1.178, 1.816, -0.446], [0.035, -0.271, -0.388], [-0.892, -1.324, -1.007], [-0.448, -2.722, -0.599], [-0.165, -2.802, 0.872], [-0.018, -1.726, 1.646], [-0.061, -0.311, 1.136], [1.057, 0.487, 1.755], [0.87, 1.876, 2.169], [0.896, 0.816, 3.134], [0.603, 2.722, -3.523], [-1.074, 2.623, -2.916], [0.16, 3.451, -1.954], [1.059, -0.487, -0.702], [-0.897, -1.226, -2.094], [-1.907, -1.138, -0.652], [0.444, -3.013, -1.162], [-1.221, -3.446, -0.864], [-0.088, -3.788, 1.315], [0.158, -1.84, 2.709], [-0.999, 0.161, 1.44], [2.061, 0.157, 1.502], [-0.099, 2.334, 2.019], [1.721, 2.543, 2.209]]}

SMILES: COC(=O)[C@@H]1CCC=C[C@H]1[C@H]1CO1

---

{"atoms": ["C", "P", "C", "C", "C", "C", "C", "C", "C", "C", "N", "C", "H", "H", "H", "H", "H", "H", "H", "H", "H", "H", "H", "H"],
 "positions": [[3.181, 0.903, -1.003], [1.625, 0.248, -1.717], [2.007, -1.551, -1.635], [0.469, 0.358, -0.303], [0.818, 0.764, 0.988], [-0.142, 0.813, 1.992], [-1.459, 0.452, 1.732], [-1.824, 0.048, 0.453], [-3.24, -0.354, 0.097], [-4.184, -0.225, 1.204], [-4.917, -0.12, 2.092], [-0.861, 0.016, -0.553], [3.962, 0.785, -1.752], [3.487, 0.381, -0.096], [3.077, 1.967, -0.792], [2.343, -1.846, -0.641], [1.118, -2.124, -1.894], [2.784, -1.784, -2.363], [1.835, 1.049, 1.216], [0.137, 1.135, 2.986], [-2.2, 0.494, 2.52], [-3.26, -1.391, -0.242], [-3.605, 0.256, -0.73], [-1.152, -0.273, -1.558]]}

SMILES: CP(C)c1cccc(CC#N)c1

---

{"atoms": ["C", "N", "C", "C", "C", "O", "O", "C", "O", "C", "C", "N", "O", "H", "H", "H", "H", "H", "H", "H", "H", "H", "H", "H", "H"],
 "positions": [[-0.654, 1.883, -0.169], [0.374, 0.856, -0.257], [1.444, 1.096, 0.696], [0.874, 0.713, -1.606], [-0.134, 0.0, -2.49], [-0.285, 0.185, -3.654], [-0.977, -0.853, -1.805], [-0.48, -1.478, -0.686], [0.576, -2.054, -0.702], [-1.468, -1.494, 0.445], [-0.826, -1.123, 1.775], [0.25, -1.869, 2.122], [-1.297, -0.252, 2.481], [-1.071, 1.881, 0.836], [-0.256, 2.88, -0.396], [-1.455, 1.664, -0.875], [1.984, 2.03, 0.49], [1.019, 1.155, 1.697], [2.151, 0.268, 0.661], [1.107, 1.664, -2.098], [1.779, 0.105, -1.592], [-2.277, -0.797, 0.257], [-1.874, -2.504, 0.521], [0.74, -2.374, 1.401], [0.753, -1.584, 2.945]]}

SMILES: CN(C)CC(=O)OC(=O)CC(N)=O

---

{"atoms": ["N", "C", "C", "C", "C", "C", "C", "C", "C", "C", "C", "C", "F", "F", "F", "C", "C", "C", "H", "H", "H", "H", "H", "H", "H", "H", "H", "H", "H", "H"],
 "positions": [[0.737, -0.369, 4.912], [1.365, -0.82, 3.67], [1.118, 0.169, 2.562], [1.412, 1.521, 2.748], [1.184, 2.43, 1.724], [0.66, 2.004, 0.508], [0.356, 0.658, 0.305], [-0.208, 0.191, -0.98], [0.172, -1.043, -1.517], [-0.361, -1.491, -2.716], [-1.283, -0.704, -3.4], [-1.89, -1.225, -4.667], [-2.443, -0.254, -5.4], [-0.984, -1.84, -5.438], [-2.854, -2.124, -4.418], [-1.666, 0.527, -2.886], [-1.131, 0.968, -1.683], [0.591, -0.246, 1.346], [0.941, -1.014, 5.663], [-0.268, -0.349, 4.801], [2.439, -0.89, 3.856], [1.033, -1.81, 3.337], [1.805, 1.849, 3.701], [1.421, 3.474, 1.868], [0.505, 2.716, -0.291], [0.906, -1.646, -1.002], [-0.055, -2.443, -3.127], [-2.384, 1.135, -3.417], [-1.449, 1.917, -1.274], [0.333, -1.29, 1.211]]}

SMILES: NCc1cccc(-c2ccc(C(F)(F)F)cc2)c1

---

{"atoms": ["C", "O", "S", "O", "O", "C", "C", "C", "C", "C", "N", "C", "H", "H", "H", "H", "H", "H", "H", "H", "H"],
 "positions": [[-2.301, 0.48, -1.992], [-1.16, 1.356, -1.994], [0.262, 0.669, -2.084], [1.169, 1.752, -2.21], [0.208, -0.376, -3.05], [0.438, -0.055, -0.492], [0.273, -1.425, -0.339], [0.408, -1.958, 0.939], [0.694, -1.14, 2.022], [0.86, 0.24, 1.856], [1.094, 1.061, 2.953], [0.727, 0.782, 0.579], [-2.326, -0.097, -1.069], [-2.264, -0.181, -2.853], [-3.162, 1.134, -2.046], [0.067, -2.044, -1.199], [0.296, -3.022, 1.092], [0.794, -1.569, 3.01], [1.538, 0.61, 3.734], [1.523, 1.944, 2.735], [0.861, 1.843, 0.41]]}

SMILES: COS(=O)(=O)c1cccc(N)c1

---

{"atoms": ["C", "O", "C", "C", "C", "O", "C", "C", "C", "O", "H", "H", "H", "H", "H", "H"],
 "positions": [[2.695, -0.022, -0.269], [1.555, 0.592, -0.853], [0.373, 0.257, -0.339], [0.149, -0.605, 0.676], [-1.212, -0.878, 1.144], [-1.425, -1.651, 2.066], [-2.337, -0.188, 0.473], [-2.124, 0.667, -0.534], [-0.763, 0.958, -1.022], [-0.566, 1.73, -1.937], [3.55, 0.374, -0.802], [2.65, -1.106, -0.387], [2.767, 0.229, 0.79], [0.938, -1.129, 1.191], [-3.326, -0.416, 0.848], [-2.923, 1.187, -1.043]]}

SMILES: COC1=CC(=O)C=CC1=O